Vibrations of NC[C@H](Cc1ccco1)B(O)O, C7H12BNO3, calculated (gas phase, harmonic)

Harmonic vibrations (cm^-1): 33, 54, 66, 84, 156, 186, 242, 261, 298, 342, 348, 383, 461, 537, 578, 611, 643, 668, 712, 742, 787, 816, 859, 875, 882, 899, 938, 945, 1006, 1026, 1030, 1043, 1060, 1096, 1109, 1142, 1166, 1182, 1215, 1245, 1264, 1299, 1322, 1343, 1361, 1410, 1421, 1434, 1444, 1480, 1527, 1554, 1642, 1654, 2988, 3012, 3051, 3061, 3098, 3254, 3266, 3291, 3496, 3510, 3583, 3848
Zero-point energy: 124.9 kcal/mol
Entropy at 298.15 K (vibrations below 60 cm^-1 counted as 60): 453.2 J/(mol K)
Rotational constants (GHz): 1.793, 0.500, 0.437